**Bonds broken and formed, calculated (gas phase, 298.15 K, bond dissociation enthalpies in kcal/mol, ±0.5 kcal/mol)**

C=C(O)CC(=O)OC + O -> C=C(O)CO + COC=O; broken C-C in C=C(O)CC(=O)OC 82.1, O-H in O 118.6; formed C-O in C=C(O)CO 82.0, C-H in COC=O 99.4; ΔH 200.7 - 181.4 = 19.3 kcal/mol

C=C(O)CC(C)=O + O -> OO + C=CCC(C)=O; broken O-C in C=C(O)CC(C)=O 111.1, O-H in O 118.6; formed O-O in OO 50.1, C-H in C=CCC(C)=O 108.1; ΔH 229.7 - 158.2 = 71.5 kcal/mol

C=C(O)CCCl + BrBr -> C=C(O)C(Br)CCl + Br; broken C-H in C=C(O)CCCl 88.9, Br-Br in BrBr 46.0; formed C-Br in C=C(O)C(Br)CCl 58.1, H-Br in Br 87.2; ΔH 134.9 - 145.3 = -10.4 kcal/mol

C=C(O)CCO + OO -> OCO + C=C(O)CO; broken C-C in C=C(O)CCO 75.9, O-O in OO 50.1; formed C-O in OCO 98.7, C-O in C=C(O)CO 82.0; ΔH 126.0 - 180.7 = -54.7 kcal/mol

C=C(O)CCl + S -> C=C(O)CS + Cl; broken C-Cl in C=C(O)CCl 70.9, S-H in S 90.9; formed C-S in C=C(O)CS 62.9, Cl-H in Cl 103.0; ΔH 161.8 - 165.9 = -4.1 kcal/mol

C=C(O)CF + ClCl -> C=C(O)C(F)Cl + Cl; broken C-H in C=C(O)CF 87.2, Cl-Cl in ClCl 57.8; formed C-Cl in C=C(O)C(F)Cl 71.4, H-Cl in Cl 103.0; ΔH 145.0 - 174.4 = -29.4 kcal/mol